Conformers (calculated, gas phase, atoms numbered as in the SMILES, hydrogens last, from a machine-learned potential, ±0.1 kcal/mol)

**C[Si](C)(C)C[Si](C)(C)[C@H]1COCO1**

| conformer | shape | relative energy (kcal/mol) |
| --- | --- | --- |
| 1 | C1-Si2-C5-Si6 -39°; Si2-C5-Si6-C7 -170°; C5-Si6-C9-C10 -52° | 0.00 |
| 2 | C1-Si2-C5-Si6 168°; Si2-C5-Si6-C7 164°; C5-Si6-C9-C10 169° | 0.06 |
| 3 | C1-Si2-C5-Si6 -46°; Si2-C5-Si6-C7 81°; C5-Si6-C9-C10 -58° | 0.53 |
| 4 | C1-Si2-C5-Si6 45°; Si2-C5-Si6-C7 168°; C5-Si6-C9-C10 -166° | 0.69 |
| 5 | C1-Si2-C5-Si6 -77°; Si2-C5-Si6-C7 -78°; C5-Si6-C9-C10 60° | 0.69 |

**C[Si](C)(C)C[Si](C)(C)[C@H]1NC[C@]2(C(N)=O)CCCCS[C@H]12**

| conformer | shape | relative energy (kcal/mol) |
| --- | --- | --- |
| 1 | C1-Si2-C5-Si6 173°; Si2-C5-Si6-C7 143°; C5-Si6-C9-N10 -67°; C11-C12-C13-N14 -87°; C12-C13-N14-H43 179° | 0.00 |
| 2 | C1-Si2-C5-Si6 74°; Si2-C5-Si6-C7 82°; C5-Si6-C9-N10 -47°; C11-C12-C13-N14 -66°; C12-C13-N14-H43 -6° | 0.02 |
| 3 | C1-Si2-C5-Si6 160°; Si2-C5-Si6-C7 -78°; C5-Si6-C9-N10 73°; C11-C12-C13-N14 -67°; C12-C13-N14-H43 -179° | 0.20 |
| 4 | C1-Si2-C5-Si6 -78°; Si2-C5-Si6-C7 49°; C5-Si6-C9-N10 72°; C11-C12-C13-N14 -76°; C12-C13-N14-H43 177° | 0.97 |

**C[Si](C)(C)C[Si](C)(C)[C@H]1NC[C@]2(C(N)=O)CCCCS[C@@H]12**

| conformer | shape | relative energy (kcal/mol) |
| --- | --- | --- |
| 1 | C1-Si2-C5-Si6 43°; Si2-C5-Si6-C7 173°; C5-Si6-C9-N10 57°; C11-C12-C13-N14 43°; C12-C13-N14-H43 177°; hydrogen bond N14-H···N10 1.99 Å | 0.00 |
| 2 | C1-Si2-C5-Si6 -78°; Si2-C5-Si6-C7 -77°; C5-Si6-C9-N10 55°; C11-C12-C13-N14 43°; C12-C13-N14-H43 178°; hydrogen bond N14-H···N10 1.99 Å | 0.39 |
| 3 | C1-Si2-C5-Si6 -164°; Si2-C5-Si6-C7 -166°; C5-Si6-C9-N10 163°; C11-C12-C13-N14 173°; C12-C13-N14-H43 -173° | 1.06 |
| 4 | C1-Si2-C5-Si6 -44°; Si2-C5-Si6-C7 -45°; C5-Si6-C9-N10 157°; C11-C12-C13-N14 176°; C12-C13-N14-H43 -171° | 2.03 |
| 5 | C1-Si2-C5-Si6 -52°; Si2-C5-Si6-C7 -26°; C5-Si6-C9-N10 -70°; C11-C12-C13-N14 -109°; C12-C13-N14-H43 -16°; hydrogen bond N10-H···O15 2.23 Å | 2.54 |

**C[Si](C)(C)C[Si](C)(C)[C@H]1NC[C@@]2(C(N)=O)CCCCS[C@H]12**

| conformer | shape | relative energy (kcal/mol) |
| --- | --- | --- |
| 1 | C1-Si2-C5-Si6 -46°; Si2-C5-Si6-C7 79°; C5-Si6-C9-N10 -55°; C11-C12-C13-N14 -40°; C12-C13-N14-H43 180°; hydrogen bond N14-H···N10 1.97 Å | 0.00 |
| 2 | C1-Si2-C5-Si6 -74°; Si2-C5-Si6-C7 45°; C5-Si6-C9-N10 63°; C11-C12-C13-N14 -40°; C12-C13-N14-H43 6°; hydrogen bond N14-H···N10 1.96 Å | 0.25 |
| 3 | C1-Si2-C5-Si6 164°; Si2-C5-Si6-C7 169°; C5-Si6-C9-N10 55°; C11-C12-C13-N14 -173°; C12-C13-N14-H43 20° | 0.42 |
| 4 | C1-Si2-C5-Si6 177°; Si2-C5-Si6-C7 -7°; C5-Si6-C9-N10 170°; C11-C12-C13-N14 -40°; C12-C13-N14-H43 179°; hydrogen bond N14-H···N10 1.97 Å | 0.62 |

**C[Si](C)(C)C[Si](C)(C)[C@H]1NC[C@@]2(C(N)=O)CCCCS[C@@H]12**

| conformer | shape | relative energy (kcal/mol) |
| --- | --- | --- |
| 1 | C1-Si2-C5-Si6 -48°; Si2-C5-Si6-C7 -169°; C5-Si6-C9-N10 81°; C11-C12-C13-N14 61°; C12-C13-N14-H43 -13° | 0.00 |
| 2 | C1-Si2-C5-Si6 -82°; Si2-C5-Si6-C7 162°; C5-Si6-C9-N10 73°; C11-C12-C13-N14 70°; C12-C13-N14-H43 -171° | 0.43 |
| 3 | C1-Si2-C5-Si6 -82°; Si2-C5-Si6-C7 45°; C5-Si6-C9-N10 -166°; C11-C12-C13-N14 58°; C12-C13-N14-H43 -174° | 1.41 |
| 4 | C1-Si2-C5-Si6 46°; Si2-C5-Si6-C7 -78°; C5-Si6-C9-N10 -169°; C11-C12-C13-N14 57°; C12-C13-N14-H43 -13° | 2.03 |
| 5 | C1-Si2-C5-Si6 164°; Si2-C5-Si6-C7 -73°; C5-Si6-C9-N10 70°; C11-C12-C13-N14 65°; C12-C13-N14-H43 -172° | 2.68 |

**C[Si](C)(C)C[Si](C)(C)[C@H]1OCC[C@]2(O)CCC[C@H]12**

| conformer | shape | relative energy (kcal/mol) |
| --- | --- | --- |
| 1 | C1-Si2-C5-Si6 41°; Si2-C5-Si6-C7 177°; C5-Si6-C9-O10 -72°; C12-C13-O14-H41 62°; Si6 on C9 equatorial; O14 on C13 equatorial; C15 on C13 axial; C17 on C18 equatorial | 0.00 |
| 2 | C1-Si2-C5-Si6 47°; Si2-C5-Si6-C7 -81°; C5-Si6-C9-O10 -60°; C12-C13-O14-H41 62°; Si6 on C9 equatorial; O14 on C13 equatorial; C15 on C13 axial; C17 on C18 equatorial | 0.47 |
| 3 | C1-Si2-C5-Si6 -165°; Si2-C5-Si6-C7 -43°; C5-Si6-C9-O10 64°; C12-C13-O14-H41 -64°; Si6 on C9 equatorial; O14 on C13 equatorial; C15 on C13 axial; C17 on C18 equatorial | 0.99 |
| 4 | C1-Si2-C5-Si6 177°; Si2-C5-Si6-C7 21°; C5-Si6-C9-O10 -59°; C12-C13-O14-H41 -178°; Si6 on C9 equatorial; O14 on C13 equatorial; C15 on C13 axial; C17 on C18 equatorial | 2.01 |